Bond lengths and angles, calculated (gas phase, atoms numbered as in the SMILES, hydrogens last):

N#CCCC(=O)/C=C(/O)C1CCC1:

bond: length (Å)
N1#C2: 1.156
C2-C3: 1.462
C3-C4: 1.523
C4-C5: 1.519
C5=O6: 1.223
C5-C7: 1.456
C7=C8: 1.351
C8-O9: 1.349
C8-C10: 1.493
C10-C11: 1.550
C11-C12: 1.542
C12-C13: 1.545
C13-C10: 1.549
C3-H14: 1.088
C3-H15: 1.088
C4-H16: 1.091
C4-H17: 1.092
C7-H18: 1.082
O9-H19: 0.961
C10-H20: 1.088
C11-H21: 1.085
C11-H22: 1.090
C12-H23: 1.088
C12-H24: 1.086
C13-H25: 1.094
C13-H26: 1.087

angle: value (degrees)
N1-C2-C3: 178.8
C2-C3-C4: 111.4
C3-C4-C5: 111.3
C4-C5-O6: 120.1
C4-C5-C7: 114.9
O6-C5-C7: 125.0
C5-C7-C8: 124.2
C7-C8-O9: 117.1
C7-C8-C10: 125.5
O9-C8-C10: 117.4
C8-C10-C11: 118.7
C8-C10-C13: 121.4
C11-C10-C13: 88.0
C10-C11-C12: 87.6

C=CCC(OC)(OC)c1ccco1:

bond: length (Å)
C1=C2: 1.333
C2-C3: 1.499
C3-C4: 1.526
C4-O5: 1.405
O5-C6: 1.418
C4-O7: 1.412
O7-C8: 1.420
C4-C9: 1.499
C9:C10: 1.355
C10:C11: 1.433
C11:C12: 1.355
C12:O13: 1.360
O13:C9: 1.360
C1-H14: 1.079
C1-H15: 1.081
C2-H16: 1.085
C3-H17: 1.093
C3-H18: 1.091
C6-H19: 1.086
C6-H20: 1.091
C6-H21: 1.090
C8-H22: 1.086
C8-H23: 1.090
C8-H24: 1.091
C10-H25: 1.074
C11-H26: 1.075
C12-H27: 1.074

angle: value (degrees)
C1-C2-C3: 128.1
C2-C3-C4: 118.0
C3-C4-O5: 114.7
C3-C4-O7: 103.5
C3-C4-C9: 112.2
O5-C4-O7: 111.1
O5-C4-C9: 104.2
O7-C4-C9: 111.3
C4-O5-C6: 114.6
C4-O7-C8: 114.5
C4-C9-C10: 133.4
C4-C9-O13: 115.9
C10-C9-O13: 110.6
C9-C10-C11: 106.1

C[C@H](S)c1ccccc1:

bond: length (Å)
C1-C2: 1.525
C2-S3: 1.828
C2-C4: 1.506
C4:C5: 1.392
C5:C6: 1.393
C6:C7: 1.388
C7:C8: 1.393
C8:C9: 1.388
C9:C4: 1.397
C1-H10: 1.089
C1-H11: 1.089
C1-H12: 1.089
C2-H13: 1.089
S3-H14: 1.337
C5-H15: 1.083
C6-H16: 1.081
C7-H17: 1.081
C8-H18: 1.081
C9-H19: 1.082

angle: value (degrees)
C1-C2-S3: 106.7
C1-C2-C4: 112.6
S3-C2-C4: 112.4
C2-C4-C5: 119.8
C2-C4-C9: 121.3
C5-C4-C9: 118.9
C4-C5-C6: 120.8
C5-C6-C7: 120.0
C6-C7-C8: 119.6
C7-C8-C9: 120.3
C8-C9-C4: 120.5

O=[N+]([O-])c1ccc([C@H](O)/C=C/[C@H]2CO2)cc1:

bond: length (Å)
O1=N2: 1.223
N2-O3: 1.222
N2-C4: 1.467
C4:C5: 1.384
C5:C6: 1.390
C6:C7: 1.392
C7-C8: 1.511
C8-O9: 1.420
C8-C10: 1.500
C10=C11: 1.333
C11-C12: 1.479
C12-C13: 1.469
C13-O14: 1.427
C7:C15: 1.396
C15:C16: 1.385
C16:C4: 1.388
O14-C12: 1.424
C5-H17: 1.078
C6-H18: 1.079
C8-H19: 1.096
O9-H20: 0.960
C10-H21: 1.084
C11-H22: 1.085
C12-H23: 1.084
C13-H24: 1.083
C13-H25: 1.082
C15-H26: 1.082
C16-H27: 1.078

angle: value (degrees)
O1-N2-O3: 124.7
O1-N2-C4: 117.6
O3-N2-C4: 117.7
N2-C4-C5: 119.0
N2-C4-C16: 118.7
C5-C4-C16: 122.3
C4-C5-C6: 118.7
C5-C6-C7: 120.3
C6-C7-C8: 121.6
C6-C7-C15: 119.6
C8-C7-C15: 118.8
C7-C8-O9: 108.2
C7-C8-C10: 110.6
O9-C8-C10: 110.9